Bond lengths and angles (calculated, gas phase, atoms numbered as in the SMILES, hydrogens last)

**CC(=O)[C@@H](N)[C@]12CCCC[C@@]1(C#N)CCC[C@@H]2C**

bond: length (Å)
C1-C2: 1.502
C2=O3: 1.212
C2-C4: 1.531
C4-N5: 1.460
C4-C6: 1.578
C6-C7: 1.550
C7-C8: 1.524
C8-C9: 1.519
C9-C10: 1.518
C10-C11: 1.549
C11-C12: 1.474
C12#N13: 1.158
C11-C14: 1.544
C14-C15: 1.521
C15-C16: 1.521
C16-C17: 1.535
C17-C18: 1.529
C11-C6: 1.578
C17-C6: 1.559
C1-H19: 1.092
C1-H20: 1.086
C1-H21: 1.090
C4-H22: 1.091
N5-H23: 1.009
N5-H24: 1.009
C7-H25: 1.096
C7-H26: 1.089
C8-H27: 1.091
C8-H28: 1.092
C9-H29: 1.090
C9-H30: 1.093
C10-H31: 1.089
C10-H32: 1.092
C14-H33: 1.092
C14-H34: 1.090
C15-H35: 1.091
C15-H36: 1.091
C16-H37: 1.093
C16-H38: 1.087
C17-H39: 1.094
C18-H40: 1.090
C18-H41: 1.089
C18-H42: 1.089

angle: value (degrees)
C1-C2-O3: 122.1
C1-C2-C4: 116.5
O3-C2-C4: 121.1
C2-C4-N5: 102.4
C2-C4-C6: 119.3
N5-C4-C6: 118.0
C4-C6-C7: 103.7
C4-C6-C11: 109.8
C4-C6-C17: 117.7
C7-C6-C11: 108.0
C7-C6-C17: 109.6
C11-C6-C17: 107.6
C6-C7-C8: 116.4
C7-C8-C9: 110.7

**CC(=O)[C@@H](N)[C@]12CCCC[C@@]1(C#N)CCC[C@H]2C**

bond: length (Å)
C1-C2: 1.507
C2=O3: 1.212
C2-C4: 1.540
C4-N5: 1.470
C4-C6: 1.567
C6-C7: 1.542
C7-C8: 1.526
C8-C9: 1.523
C9-C10: 1.525
C10-C11: 1.547
C11-C12: 1.472
C12#N13: 1.158
C11-C14: 1.545
C14-C15: 1.517
C15-C16: 1.518
C16-C17: 1.532
C17-C18: 1.528
C11-C6: 1.577
C17-C6: 1.558
C1-H19: 1.088
C1-H20: 1.093
C1-H21: 1.085
C4-H22: 1.088
N5-H23: 1.011
N5-H24: 1.012
C7-H25: 1.086
C7-H26: 1.091
C8-H27: 1.091
C8-H28: 1.092
C9-H29: 1.091
C9-H30: 1.092
C10-H31: 1.091
C10-H32: 1.091
C14-H33: 1.092
C14-H34: 1.089
C15-H35: 1.091
C15-H36: 1.093
C16-H37: 1.091
C16-H38: 1.094
C17-H39: 1.093
C18-H40: 1.090
C18-H41: 1.086
C18-H42: 1.090

angle: value (degrees)
C1-C2-O3: 121.8
C1-C2-C4: 116.3
O3-C2-C4: 121.4
C2-C4-N5: 107.9
C2-C4-C6: 117.5
N5-C4-C6: 112.3
C4-C6-C7: 107.6
C4-C6-C11: 108.9
C4-C6-C17: 112.9
C7-C6-C11: 107.1
C7-C6-C17: 111.3
C11-C6-C17: 108.8
C6-C7-C8: 113.7
C7-C8-C9: 111.7

**CCO/C=C/C(N)=O**

bond: length (Å)
C1-C2: 1.507
C2-O3: 1.425
O3-C4: 1.338
C4=C5: 1.341
C5-C6: 1.478
C6-N7: 1.367
C6=O8: 1.219
C1-H9: 1.088
C1-H10: 1.088
C1-H11: 1.089
C2-H12: 1.093
C2-H13: 1.093
C4-H14: 1.081
C5-H15: 1.080
N7-H16: 1.003
N7-H17: 1.001

angle: value (degrees)
C1-C2-O3: 107.6
C2-O3-C4: 116.5
O3-C4-C5: 127.9
C4-C5-C6: 117.7
C5-C6-N7: 114.5
C5-C6-O8: 123.9
N7-C6-O8: 121.5

**N#CCC1=C[C@@H](S)C1**

bond: length (Å)
N1#C2: 1.156
C2-C3: 1.466
C3-C4: 1.494
C4=C5: 1.340
C5-C6: 1.510
C6-S7: 1.804
C6-C8: 1.564
C8-C4: 1.514
C3-H9: 1.089
C3-H10: 1.092
C5-H11: 1.080
C6-H12: 1.089
S7-H13: 1.339
C8-H14: 1.089
C8-H15: 1.090

angle: value (degrees)
N1-C2-C3: 178.5
C2-C3-C4: 111.2
C3-C4-C5: 133.9
C3-C4-C8: 131.2
C5-C4-C8: 94.9
C4-C5-C6: 93.6
C5-C6-S7: 117.9
C5-C6-C8: 86.5
S7-C6-C8: 118.3
C6-C8-C4: 85.0

**CC(=O)Cc1cccc(CC(=O)O)c1**

bond: length (Å)
C1-C2: 1.505
C2=O3: 1.211
C2-C4: 1.523
C4-C5: 1.507
C5:C6: 1.396
C6:C7: 1.387
C7:C8: 1.392
C8:C9: 1.391
C9-C10: 1.500
C10-C11: 1.511
C11=O12: 1.201
C11-O13: 1.349
C9:C14: 1.394
C14:C5: 1.390
C1-H15: 1.085
C1-H16: 1.091
C1-H17: 1.090
C4-H18: 1.091
C4-H19: 1.088
C6-H20: 1.082
C7-H21: 1.081
C8-H22: 1.082
C10-H23: 1.093
C10-H24: 1.089
O13-H25: 0.966
C14-H26: 1.083

angle: value (degrees)
C1-C2-O3: 122.5
C1-C2-C4: 116.6
O3-C2-C4: 120.9
C2-C4-C5: 109.8
C4-C5-C6: 120.1
C4-C5-C14: 120.7
C6-C5-C14: 119.0
C5-C6-C7: 120.2
C6-C7-C8: 120.2
C7-C8-C9: 120.3
C8-C9-C10: 120.6
C8-C9-C14: 119.0
C10-C9-C14: 120.3
C9-C10-C11: 113.5

**C#C[C@@H]1CCCC[C@H]1C=C**

bond: length (Å)
C1#C2: 1.206
C2-C3: 1.462
C3-C4: 1.534
C4-C5: 1.522
C5-C6: 1.523
C6-C7: 1.523
C7-C8: 1.532
C8-C9: 1.496
C9=C10: 1.331
C8-C3: 1.543
C1-H11: 1.061
C3-H12: 1.096
C4-H13: 1.090
C4-H14: 1.093
C5-H15: 1.091
C5-H16: 1.094
C6-H17: 1.091
C6-H18: 1.094
C7-H19: 1.091
C7-H20: 1.095
C8-H21: 1.095
C9-H22: 1.087
C10-H23: 1.082
C10-H24: 1.080

angle: value (degrees)
C1-C2-C3: 178.1
C2-C3-C4: 110.4
C2-C3-C8: 111.4
C4-C3-C8: 111.2
C3-C4-C5: 111.5
C4-C5-C6: 110.8
C5-C6-C7: 110.8
C6-C7-C8: 112.3
C7-C8-C9: 110.4
C7-C8-C3: 109.8
C9-C8-C3: 111.3
C8-C9-C10: 124.7